Imine formation with methylamine with CN by substituent, computed (gas phase, 298.15 K, ±0.7 kcal/mol):

| substituent | molecule | product | reaction enthalpy (kcal/mol) |
| --- | --- | --- | --- |
| carboxy | O=C(O)CC(=O)C(O)Oc1ccccc1 | CN=C(CC(=O)O)C(O)Oc1ccccc1 + O | -4.2 |
| fluoro | O=C(CF)C(O)Oc1ccccc1 | CN=C(CF)C(O)Oc1ccccc1 + O | -4.0 |
| vinyl | C=CCC(=O)C(O)Oc1ccccc1 | C=CCC(=NC)C(O)Oc1ccccc1 + O | -3.6 |
| H | CC(=O)C(O)Oc1ccccc1 | CN=C(C)C(O)Oc1ccccc1 + O | -3.4 |
| 2-furyl | O=C(Cc1ccco1)C(O)Oc1ccccc1 | CN=C(Cc1ccco1)C(O)Oc1ccccc1 + O | -2.5 |
| cyanomethyl | N#CCCC(=O)C(O)Oc1ccccc1 | CN=C(CCC#N)C(O)Oc1ccccc1 + O | -2.3 |
| hydroxy | O=C(CO)C(O)Oc1ccccc1 | CN=C(CO)C(O)Oc1ccccc1 + O | -2.2 |